Conformers (calculated, isolated molecules, atoms numbered as in the SMILES, hydrogens last, machine-learned potential, ±0.4 kJ/mol):

O/N=C\[C@@H](c1cnnnc1)c1cccnn1:

conformer: shape | relative energy (kJ/mol)
1: H17-O1-N2-C3 -179°; N2-C3-C4-C5 79°; C3-C4-C5-C6 70°; C3-C4-C11-C12 134° | 0.0
2: H17-O1-N2-C3 178°; N2-C3-C4-C5 73°; C3-C4-C5-C6 179°; C3-C4-C11-C12 -69° | 6.5

O/N=C/[C@@]1(Br)OCCC[C@H]1Br:

1: H12-O1-N2-C3 -179°; N2-C3-C4-Br5 90°; C3 on C4 equatorial; Br5 on C4 axial; Br11 on C10 axial | 0.0
2: H12-O1-N2-C3 179°; N2-C3-C4-Br5 -112°; C3 on C4 equatorial; Br5 on C4 axial; Br11 on C10 axial | 3.4
3: H12-O1-N2-C3 -179°; N2-C3-C4-Br5 95° | 21.7
4: H12-O1-N2-C3 -179°; N2-C3-C4-Br5 -111°; C3 on C4 axial; Br5 on C4 equatorial; Br11 on C10 equatorial | 22.9
5: H12-O1-N2-C3 177°; N2-C3-C4-Br5 132°; C3 on C4 axial; Br5 on C4 equatorial; Br11 on C10 equatorial | 24.5